## Heats of reaction, computed (isolated molecules, 298.15 K, from a machine-learned potential, ±4 kJ/mol)

| reaction | type | ΔH (kJ/mol) |
| --- | --- | --- |
| O=S(=O)(NCBr)c1cccc(C(F)(F)F)c1 + N → NCNS(=O)(=O)c1cccc(C(F)(F)F)c1 + Br | exchange of bromine for amino | 13.2 |
| O=S(=O)(NCBr)c1cccc(C(F)(F)F)c1 + ClCl → O=S(=O)(NC(Cl)Br)c1cccc(C(F)(F)F)c1 + Cl | chlorination of a saturated carbon | -100.2 |
| CSc1cccc(OCC(C)C)c1 + O[N+](=O)[O-] → CSc1cccc(OCC(C)C)c1[N+](=O)[O-] + O | nitration of the aromatic ring with nitric acid | -98.9 |
| CSc1cccc(OCC(C)C)c1 + O[N+](=O)[O-] → CSc1cc(OCC(C)C)cc([N+](=O)[O-])c1 + O | nitration of the aromatic ring with nitric acid | -129.4 |
| CNC(=O)Cc1ccc(C)cc1 + O → CN + Cc1ccc(CC(=O)O)cc1 | hydrolysis of the C(=O)-N bond | 34.6 |
| CNC(=O)Cc1ccc(C)cc1 + O[N+](=O)[O-] → CNC(=O)Cc1ccc(C)c([N+](=O)[O-])c1 + O | nitration of the aromatic ring with nitric acid | -116.8 |
| CC(=O)NC1CCC(c2ccc(C#N)cc2)C1 + ClCl → CC(=O)NC1CCC(Cl)(c2ccc(C#N)cc2)C1 + Cl | chlorination of a saturated carbon | -129.8 |
| CC(=O)NC1CCC(c2ccc(C#N)cc2)C1 + O[N+](=O)[O-] → CC(=O)NC1CCC(c2ccc(C#N)cc2[N+](=O)[O-])C1 + O | nitration of the aromatic ring with nitric acid | -104.0 |